**Geometry, calculated (gas phase, Å, at the energy minimum)**

C=C[C@H](CN)OC(=O)Cc1ccco1, C10H13NO3:

Rotational constants (GHz): 1.191, 0.444, 0.394

27
C10H13NO3
C 0.813 0.482 -3.998
C 0.942 0.120 -2.724
C 0.377 0.925 -1.602
C 1.417 1.351 -0.576
N 2.050 0.175 0.015
O -0.578 0.072 -0.916
C -1.562 0.693 -0.248
O -1.797 1.871 -0.304
C -2.309 -0.303 0.615
C -1.420 -0.830 1.683
C -0.817 -2.027 1.893
C -0.020 -1.875 3.075
C -0.200 -0.597 3.485
O -1.048 0.059 2.647
H 0.265 1.374 -4.275
H 1.251 -0.099 -4.795
H 1.493 -0.768 -2.446
H -0.151 1.799 -1.980
H 0.926 2.006 0.151
H 2.177 1.936 -1.093
H 2.783 0.459 0.650
H 1.372 -0.341 0.564
H -3.176 0.201 1.037
H -2.636 -1.136 -0.005
H -0.921 -2.902 1.278
H 0.595 -2.616 3.552
H 0.173 -0.026 4.314

C=C[C@H](CN)OC(C)=O, C6H11NO2:

Rotational constants (GHz): 2.477, 1.015, 0.830

20
C6H11NO2
C -0.363 -1.676 -2.245
C 0.380 -1.163 -1.267
C -0.071 -0.048 -0.386
C 0.667 1.259 -0.686
N 0.362 1.844 -1.979
O 0.228 -0.449 0.969
C -0.531 0.113 1.930
C -0.127 -0.385 3.285
O -1.415 0.901 1.709
H -1.375 -1.335 -2.418
H 0.017 -2.453 -2.892
H 1.390 -1.521 -1.099
H -1.145 0.111 -0.477
H 0.413 1.979 0.091
H 1.741 1.072 -0.623
H -0.609 2.124 -2.019
H 0.507 1.168 -2.718
H -0.729 0.103 4.043
H -0.268 -1.463 3.331
H 0.929 -0.182 3.451

C=C[C@H](CO)OC(=O)CB(O)O, C6H11BO5:

Rotational constants (GHz): 1.699, 0.522, 0.483

23
C6H11BO5
C -3.515 1.197 0.580
C -2.515 0.320 0.592
C -1.267 0.497 -0.206
C -1.207 -0.512 -1.348
O 0.066 -0.558 -1.975
O -0.150 0.252 0.665
C 1.008 0.867 0.333
O 1.092 1.683 -0.556
C 2.140 0.335 1.133
B 2.713 -1.025 0.529
O 2.223 -1.682 -0.546
O 3.789 -1.544 1.184
H -3.447 2.115 0.011
H -4.424 1.023 1.137
H -2.585 -0.595 1.169
H -1.196 1.512 -0.593
H -1.388 -1.513 -0.961
H -1.991 -0.271 -2.069
H 0.348 0.346 -2.153
H 1.819 0.132 2.154
H 2.939 1.073 1.158
H 1.462 -1.294 -1.007
H 4.087 -2.357 0.770

C=C[C@H](CO)OC(=O)CC(C)=O, C8H12O4:

Rotational constants (GHz): 1.607, 0.551, 0.500

24
C8H12O4
C -1.148 -3.523 1.358
C -1.311 -2.295 0.871
C -0.441 -1.150 1.264
C -1.229 0.012 1.861
O -2.153 0.550 0.944
O 0.194 -0.685 0.043
C 1.260 0.105 0.193
O 1.817 0.331 1.236
C 1.648 0.715 -1.127
C 0.701 1.844 -1.502
C 1.070 2.627 -2.730
O -0.288 2.096 -0.850
H -0.344 -3.750 2.047
H -1.812 -4.330 1.087
H -2.117 -2.066 0.185
H 0.334 -1.468 1.961
H -0.531 0.772 2.217
H -1.794 -0.362 2.714
H -1.651 1.072 0.308
H 1.611 -0.033 -1.920
H 2.664 1.101 -1.064
H 0.319 3.385 -2.924
H 1.155 1.956 -3.585
H 2.044 3.095 -2.588

C=C[C@H](CO)OC(=O)CCc1ccccc1, C13H16O3:

Rotational constants (GHz): 0.737, 0.441, 0.338

32
C13H16O3
C -2.569 -1.642 2.859
C -2.585 -1.661 1.528
C -1.380 -1.737 0.645
C -0.030 -1.677 1.336
O 0.174 -0.501 2.089
O -1.493 -0.623 -0.278
C -0.951 -0.798 -1.495
O -0.407 -1.812 -1.857
C -1.070 0.445 -2.337
C 0.330 0.983 -2.662
C 1.114 1.278 -1.411
C 0.803 2.386 -0.621
C 1.488 2.631 0.564
C 2.498 1.766 0.977
C 2.816 0.659 0.198
C 2.126 0.418 -0.986
H -1.646 -1.628 3.419
H -3.493 -1.625 3.417
H -3.531 -1.642 1.001
H -1.411 -2.655 0.053
H 0.748 -1.802 0.580
H 0.039 -2.515 2.030
H 0.347 0.221 1.478
H -1.656 1.190 -1.803
H -1.587 0.179 -3.258
H 0.226 1.885 -3.264
H 0.860 0.242 -3.260
H 0.018 3.063 -0.936
H 1.235 3.493 1.164
H 3.026 1.950 1.901
H 3.594 -0.020 0.516
H 2.367 -0.451 -1.586

C=C[C@H](CO)OC(=O)CN(C)C, C8H15NO3:

Rotational constants (GHz): 1.278, 0.579, 0.508

27
C8H15NO3
C 1.849 2.755 0.320
C 1.050 2.181 -0.577
C 1.393 0.898 -1.264
C 1.091 0.917 -2.749
O -0.281 1.138 -3.006
O 0.546 -0.162 -0.745
C 0.955 -0.746 0.390
O 2.006 -0.516 0.930
C -0.046 -1.765 0.890
N -1.417 -1.307 0.805
C -1.621 -0.162 1.678
C -2.320 -2.386 1.165
H 2.785 2.297 0.609
H 1.579 3.688 0.793
H 0.103 2.629 -0.852
H 2.434 0.632 -1.085
H 1.428 -0.023 -3.194
H 1.635 1.737 -3.215
H -0.768 0.451 -2.543
H 0.257 -2.022 1.915
H 0.065 -2.658 0.272
H -1.415 -0.403 2.732
H -0.969 0.657 1.377
H -2.652 0.176 1.595
H -3.348 -2.042 1.077
H -2.161 -2.740 2.196
H -2.177 -3.225 0.487